**Calculated heats of reaction (isolated molecules, 298.15 K, machine-learned potential, ±3 kJ/mol)**

reaction	heat of reaction (kJ/mol)	Gibbs energy of reaction (kJ/mol)
CN(C)COC(=N)CP(C)C + methane, C ⇌ CCP(C)C + CN(C)COC=N	42	29
CC(=O)Oc1coc(S(C)(=O)=O)n1 + methane, C ⇌ ethane, CC + CS(=O)(=O)c1nc(OC=O)co1	45	44